Isomers, calculated (isolated molecules, 298.15 K, from a machine-learned potential, ±0.01 eV):

C10H17F3O:

{"isomer": "CCO[C@H]1CC[C@@H](F)C[C@H](C(F)F)C1", "enthalpy_above_the_lowest_of_these_ev": 0.000}
{"isomer": "CCO[C@H]1CC[C@H](F)C[C@@H](C(F)F)C1", "enthalpy_above_the_lowest_of_these_ev": 0.005}
{"isomer": "CCO[C@H]1CC[C@H](F)C[C@H](C(F)F)C1", "enthalpy_above_the_lowest_of_these_ev": 0.024}
{"isomer": "CCO[C@H]1CC[C@@H](F)C[C@@H](C(F)F)C1", "enthalpy_above_the_lowest_of_these_ev": 0.040}

C10H16O3:

{"isomer": "C=C[C@H](CO)C[C@H](C=C)CC(=O)O", "enthalpy_above_the_lowest_of_these_ev": 0.000}
{"isomer": "C=C[C@@H](CC(=O)O)C[C@H](C=C)CO", "enthalpy_above_the_lowest_of_these_ev": 0.029}